# Isomers, calculated (gas phase, 298.15 K)

## C8H14O2 (±1.9 kJ/mol)

isomer,ΔH relative to the lowest isomer listed (kJ/mol)
C=CCOC/C=C/COC,234
C=C[C@@H](O)O/C=C\C(C)C,131
CC(=O)OC[C@@H](C)C1CC1,38
CC(C)(C)CC(=O)CC=O,15
C=CC[C@@H](C)COC(C)=O,14
C/C=C/C(=O)OCC(C)C,0

## C11H16O2 (±2 kJ/mol)

isomer,ΔH relative to the lowest isomer listed (kJ/mol)
C=C/C=C(/C(=O)COC)C1CCC1,206
CC#CCC(=O)C(=O)CC(C)(C)C,118
COC[C@@H](O)CCc1ccccc1,3
CCOc1cc(C)cc(OCC)c1,0

## C4H9FO2S (±1.5 kJ/mol)

isomer,ΔH relative to the lowest isomer listed (kJ/mol)
C[S@@](=O)[C@H](F)CCO,103
CO[C@@](O)(CF)SC,68
CC[C@@H](F)S(C)(=O)=O,47
CS[C@@H](O)[C@H](O)CF,45
CS(=O)(=O)CCCF,42
C[C@@H](CF)S(C)(=O)=O,38
O[C@@H](CF)[C@@H](O)CS,30
CO[C@@](O)(F)CSC,0

## C13H23NO3 (±1.1 kJ/mol)

isomer,ΔH relative to the lowest isomer listed (kJ/mol)
C[C@@H]1C[C@@]2(CCO)CC[C@@H](/C=N\O)C[C@H]2CO1,14
C[C@@H]1C[C@@]2(CCO)CC[C@@H](/C=N/O)C[C@@H]2CO1,1
C[C@@H]1C[C@@]2(CCO)CC[C@@H](/C=N/O)C[C@H]2CO1,0
C[C@@H]1C[C@]2(CCO)CC[C@@H](/C=N/O)C[C@@H]2CO1,0

## C9H21N3S (±2 kJ/mol)

isomer,ΔH relative to the lowest isomer listed (kJ/mol)
CC[C@@H]1CNC[C@H]1N(N)[C@@H](C)CS,22
CS[C@@H]1CC[C@@H](N(N)C(C)C)NC1,0

## C8H12F3NO (±2 kJ/mol)

isomer,ΔH relative to the lowest isomer listed (kJ/mol)
C=C[C@@H](CC)N/C=C\OC(F)(F)F,22
C=CCC/N=C(\CC(F)(F)F)OC,0